# Calculated effects of one substituent (isolated molecules)

## Length of the C-C bond

| substituent | molecule | length of the C-C bond (Å) |
| --- | --- | --- |
| dimethylphosphoryl | CP(C)(=O)CCc1ccccc1 | 1.535 |
| ethynyl | C#CCCc1ccccc1 | 1.536 |
| formyl | O=CCCc1ccccc1 | 1.523 |
| H | CCc1ccccc1 | 1.528 |
| acetyl | CC(=O)CCc1ccccc1 | 1.527 |
| chloro | ClCCc1ccccc1 | 1.519 |
| carbamoyl | NC(=O)CCc1ccccc1 | 1.531 |
| dimethylamino | CN(C)CCc1ccccc1 | 1.526 |
| methylsulfonyl | CS(=O)(=O)CCc1ccccc1 | 1.527 |
| hydroxy | OCCc1ccccc1 | 1.526 |
| diazomethyl | [N-]=[N+]=CCCc1ccccc1 | 1.539 |
| phenyl | c1ccc(CCc2ccccc2)cc1 | 1.540 |
| peroxycarboxy | O=C(CCc1ccccc1)OO | 1.531 |
| trifluoromethyl | FC(F)(F)CCc1ccccc1 | 1.528 |
| 2-oxopropyl | CC(=O)CCCc1ccccc1 | 1.534 |
| tert-butyl | CC(C)(C)CCc1ccccc1 | 1.530 |
| silyl | [SiH3]CCc1ccccc1 | 1.536 |
| nitroamino | O=[N+]([O-])NCCc1ccccc1 | 1.531 |
| chloromethyl | ClCCCc1ccccc1 | 1.531 |
| phenoxy | c1ccc(CCOc2ccccc2)cc1 | 1.517 |
| phosphonooxy | O=P(O)(O)OCCc1ccccc1 | 1.520 |
| trimethylsilyl | C[Si](C)(C)CCc1ccccc1 | 1.538 |
| allyl | C=CCCCc1ccccc1 | 1.531 |
| isopropyl | CC(C)CCc1ccccc1 | 1.532 |
| mercapto | SCCc1ccccc1 | 1.528 |
| aminomethyl | NCCCc1ccccc1 | 1.532 |
| cyanomethyl | N#CCCCc1ccccc1 | 1.531 |
| ethyl | CCCCc1ccccc1 | 1.528 |
| methoxycarbonyl | COC(=O)CCc1ccccc1 | 1.528 |
| phosphono | O=P(O)(O)CCc1ccccc1 | 1.537 |

## Length of the C=O bond

| substituent | molecule | length of the C=O bond (Å) |
| --- | --- | --- |
| 4-fluorophenyl | O=C(NCc1ccccc1)Nc1ccc(F)cc1 | 1.217 |
| 4-aminophenyl | Nc1ccc(NC(=O)NCc2ccccc2)cc1 | 1.217 |
| methoxycarbonyl | COC(=O)NC(=O)NCc1ccccc1 | 1.217 |
| H | NC(=O)NCc1ccccc1 | 1.216 |
| allyl | C=CCNC(=O)NCc1ccccc1 | 1.221 |
| methoxymethyl | COCNC(=O)NCc1ccccc1 | 1.218 |
| fluoromethyl | O=C(NCF)NCc1ccccc1 | 1.216 |
| benzyl | O=C(NCc1ccccc1)NCc1ccccc1 | 1.221 |

| substituent | molecule | length of the C=O bond (Å) |
| --- | --- | --- |
| ethyl | CCC(=O)CCC#N | 1.211 |
| H | N#CCCC=O | 1.206 |
| 2-thienyl | N#CCCC(=O)c1cccs1 | 1.216 |
| vinyl | C=CC(=O)CCC#N | 1.216 |
| methoxy | COC(=O)CCC#N | 1.205 |
| 2-hydroxyethyl | N#CCCC(=O)CCO | 1.215 |
| bromo | N#CCCC(=O)Br | 1.183 |
| acetoxy | CC(=O)OC(=O)CCC#N | 1.199 |